# Calculated enthalpies of homolysis (isolated molecules, 298.15 K, ±1.9 kJ/mol)

## CS(=O)(=O)C=CP

{"bond": "C-S", "radicals_formed": "[CH3] (methyl radical) + O=[S](=O)C=CP", "enthalpy_of_homolysis_kj_per_mol": 300}
{"bond": "P-H", "radicals_formed": "CS(=O)(=O)C=C[PH] + [H] (hydrogen atom)", "enthalpy_of_homolysis_kj_per_mol": 323}
{"bond": "C-S", "radicals_formed": "C[S](=O)=O + [CH]=CP", "enthalpy_of_homolysis_kj_per_mol": 332}
{"bond": "C-P", "radicals_formed": "[CH]=CS(C)(=O)=O + [PH2]", "enthalpy_of_homolysis_kj_per_mol": 344}
{"bond": "C-H", "radicals_formed": "CS(=O)(=O)C=[C]P + [H] (hydrogen atom)", "enthalpy_of_homolysis_kj_per_mol": 431}
{"bond": "C-H", "radicals_formed": "[CH2]S(=O)(=O)C=CP + [H] (hydrogen atom)", "enthalpy_of_homolysis_kj_per_mol": 435}
{"bond": "C-H", "radicals_formed": "CS(=O)(=O)[C]=CP + [H] (hydrogen atom)", "enthalpy_of_homolysis_kj_per_mol": 460}

## CP(C)C1CC1C#N

{"bond": "C-P", "radicals_formed": "[CH3] (methyl radical) + C[P]C1CC1C#N", "enthalpy_of_homolysis_kj_per_mol": 315}
{"bond": "C-P", "radicals_formed": "C[P]C + N#CC1[CH]C1", "enthalpy_of_homolysis_kj_per_mol": 351}
{"bond": "C-H", "radicals_formed": "[CH2]P(C)C1CC1C#N + [H] (hydrogen atom)", "enthalpy_of_homolysis_kj_per_mol": 414}
{"bond": "C-H", "radicals_formed": "CP(C)[C]1CC1C#N + [H] (hydrogen atom)", "enthalpy_of_homolysis_kj_per_mol": 426}
{"bond": "C-H", "radicals_formed": "CP(C)C1C[C]1C#N + [H] (hydrogen atom)", "enthalpy_of_homolysis_kj_per_mol": 431}
{"bond": "C-H", "radicals_formed": "CP(C)C1[CH]C1C#N + [H] (hydrogen atom)", "enthalpy_of_homolysis_kj_per_mol": 458}
{"bond": "C-C", "radicals_formed": "CP(C)C1[CH]C1 + [C]#N", "enthalpy_of_homolysis_kj_per_mol": 543}